Geometry, computed (gas phase, Å, at the energy minimum)

C#Cc1coc(Br)c1C(F)(F)F, C7H2BrF3O:

14
C#Cc1coc(Br)c1C(F)(F)F
C -0.25 -2.77 -1.13
C 0.12 -1.78 -0.55
C 0.55 -0.61 0.12
C 1.68 -0.46 0.86
O 1.77 0.80 1.35
C 0.68 1.47 0.93
Br 0.56 3.23 1.48
C -0.12 0.67 0.17
C -1.40 0.98 -0.50
F -1.79 2.24 -0.29
F -2.38 0.18 -0.07
F -1.31 0.81 -1.83
H -0.58 -3.64 -1.64
H 2.48 -1.13 1.10

Rotational constants (GHz): 1.128, 0.509, 0.374

C#Cc1coc([C@@H](C=O)O[C@@]2(C#N)C[C@@H]2CN)n1, C12H11N3O3:

29
C#Cc1coc([C@@H](C=O)O[C@@]2(C#N)C[C@@H]2CN)n1
C -1.80 -0.78 -4.37
C -1.23 -1.03 -3.34
C -0.57 -1.33 -2.12
C -0.83 -2.33 -1.24
O 0.04 -2.21 -0.20
C 0.80 -1.14 -0.51
C 1.89 -0.77 0.45
C 3.26 -1.09 -0.14
O 3.48 -2.10 -0.75
O 1.92 0.60 0.78
C 0.79 1.07 1.44
C 0.47 0.36 2.66
N 0.20 -0.26 3.60
C 0.59 2.56 1.40
C -0.35 1.67 0.64
C -1.78 1.48 1.09
N -2.36 0.19 0.77
N 0.50 -0.57 -1.63
H -2.30 -0.56 -5.28
H -1.53 -3.14 -1.21
H 1.76 -1.39 1.35
H 4.02 -0.32 0.06
H 0.23 3.03 2.30
H 1.35 3.10 0.85
H -0.17 1.61 -0.43
H -1.84 1.63 2.17
H -2.39 2.26 0.63
H -1.88 -0.55 1.26
H -2.29 -0.01 -0.22

Rotational constants (GHz): 0.536, 0.385, 0.284